# Vibrations (calculated, gas phase, harmonic)

## O=C(NC1CCCCC1)N[C@@]12CCc3ccncc3[C@H]1CCSC2, C19H27N3OS

Harmonic vibrations (cm^-1): 19, 36, 40, 50, 84, 91, 114, 117, 149, 167, 191, 218, 234, 235, 270, 273, 295, 308, 330, 353, 381, 385, 398, 426, 455, 465, 472, 484, 491, 510, 542, 564, 595, 620, 635, 677, 690, 694, 736, 748, 783, 791, 795, 806, 821, 824, 829, 846, 860, 861, 882, 889, 891, 937, 942, 952, 958, 993, 996, 1007, 1024, 1030, 1044, 1050, 1057, 1079, 1086, 1091, 1103, 1107, 1125, 1134, 1152, 1176, 1188, 1194, 1199, 1203, 1217, 1224, 1239, 1268, 1273, 1277, 1287, 1296, 1300, 1305, 1308, 1320, 1334, 1343, 1355, 1357, 1362, 1372, 1384, 1386, 1388, 1392, 1396, 1397, 1412, 1452, 1464, 1471, 1476, 1478, 1485, 1486, 1489, 1491, 1496, 1497, 1509, 1526, 1550, 1603, 1640, 1748, 2990, 3014, 3019, 3023, 3023, 3029, 3029, 3033, 3035, 3044, 3050, 3057, 3069, 3072, 3074, 3076, 3081, 3084, 3099, 3105, 3112, 3118, 3171, 3186, 3190, 3534, 3556
Zero-point energy: 1167.4 kJ/mol
Entropy at 298.15 K (vibrations below 60 cm^-1 counted as 60): 621.3 J/(mol K)
Rotational constants (GHz): 0.432, 0.145, 0.123

## CCOCN(C)[C@@H]1NCC[C@@](C)(SCNc2nnc(Br)[nH]2)[C@@H]1C#N, C14H24BrN7OS

Harmonic vibrations (cm^-1): 12, 15, 25, 29, 42, 68, 79, 79, 89, 105, 115, 149, 159, 169, 182, 198, 208, 223, 237, 246, 250, 273, 277, 286, 305, 314, 338, 348, 351, 371, 380, 410, 423, 437, 447, 462, 486, 498, 510, 561, 608, 661, 684, 699, 725, 733, 755, 807, 824, 831, 835, 872, 878, 898, 920, 931, 958, 980, 989, 1010, 1022, 1027, 1054, 1059, 1080, 1089, 1096, 1099, 1129, 1132, 1143, 1157, 1163, 1168, 1183, 1197, 1206, 1229, 1238, 1250, 1272, 1283, 1291, 1301, 1305, 1327, 1349, 1369, 1380, 1382, 1394, 1398, 1415, 1419, 1423, 1431, 1440, 1469, 1478, 1488, 1489, 1493, 1498, 1500, 1506, 1508, 1509, 1510, 1514, 1528, 1536, 1549, 1619, 2279, 2930, 2990, 2994, 3026, 3029, 3041, 3042, 3047, 3048, 3057, 3069, 3080, 3086, 3104, 3113, 3117, 3118, 3127, 3132, 3141, 3162, 3484, 3556, 3658
Zero-point energy: 1042.4 kJ/mol
Entropy at 298.15 K (vibrations below 60 cm^-1 counted as 60): 718.3 J/(mol K)
Rotational constants (GHz): 0.271, 0.103, 0.085

## CCOCN(C)[C@@H]1NCC[C@@](C)(SCNc2nnc(Br)[nH]2)[C@H]1C#N, C14H24BrN7OS

Harmonic vibrations (cm^-1): 5, 23, 27, 40, 50, 60, 61, 96, 117, 120, 140, 149, 166, 176, 178, 192, 205, 208, 225, 246, 261, 270, 278, 296, 305, 318, 347, 353, 368, 383, 391, 418, 428, 456, 467, 504, 529, 533, 556, 586, 599, 609, 644, 649, 668, 722, 739, 750, 802, 837, 855, 874, 896, 934, 947, 954, 977, 979, 991, 1021, 1021, 1030, 1057, 1059, 1065, 1086, 1098, 1104, 1129, 1140, 1143, 1152, 1164, 1181, 1205, 1206, 1212, 1235, 1248, 1249, 1264, 1288, 1298, 1312, 1315, 1331, 1358, 1374, 1377, 1395, 1409, 1415, 1416, 1418, 1424, 1432, 1443, 1463, 1473, 1480, 1487, 1494, 1497, 1500, 1502, 1504, 1516, 1517, 1517, 1522, 1532, 1547, 1633, 2287, 2971, 2988, 3000, 3021, 3028, 3031, 3034, 3045, 3067, 3072, 3090, 3094, 3095, 3098, 3099, 3108, 3121, 3122, 3128, 3134, 3162, 3518, 3528, 3582
Zero-point energy: 1044.6 kJ/mol
Entropy at 298.15 K (vibrations below 60 cm^-1 counted as 60): 711.5 J/(mol K)
Rotational constants (GHz): 0.212, 0.148, 0.103